**Calculated effects of one substituent (gas phase, 298.15 K, ±2 kJ/mol)**

Bond dissociation enthalpy:

substituent	molecule	product	bond dissociation enthalpy (kJ/mol)
dimethylamino	CN(C)c1cccc(Cl)c1	CN(C)c1c[c]cc(Cl)c1 + [H]	470
aminomethyl	NCc1cccc(Cl)c1	NCc1c[c]cc(Cl)c1 + [H]	471
isopropyl	CC(C)c1cccc(Cl)c1	CC(C)c1c[c]cc(Cl)c1 + [H]	471
methoxy	COc1cccc(Cl)c1	COc1c[c]cc(Cl)c1 + [H]	472
hydroxymethyl	OCc1cccc(Cl)c1	OCc1c[c]cc(Cl)c1 + [H]	472
H	chlorobenzene (Clc1ccccc1)	Clc1c[c]ccc1 + [H]	472
acetyl	CC(=O)c1cccc(Cl)c1	CC(=O)c1c[c]cc(Cl)c1 + [H]	472
fluoromethyl	FCc1cccc(Cl)c1	FCc1c[c]cc(Cl)c1 + [H]	472
mercapto	Sc1cccc(Cl)c1	Sc1c[c]cc(Cl)c1 + [H]	473
hydroxy	Oc1cccc(Cl)c1	Oc1c[c]cc(Cl)c1 + [H]	473
carbamoyl	NC(=O)c1cccc(Cl)c1	NC(=O)c1c[c]cc(Cl)c1 + [H]	473
fluoro	Fc1cccc(Cl)c1	Fc1c[c]cc(Cl)c1 + [H]	474
cyano	N#Cc1cccc(Cl)c1	N#Cc1c[c]cc(Cl)c1 + [H]	475
nitro	O=[N+]([O-])c1cccc(Cl)c1	O=[N+]([O-])c1c[c]cc(Cl)c1 + [H]	476

substituent	molecule	product	bond dissociation enthalpy (kJ/mol)
bromo	N#CN1CCOC(Br)C1	N#CN1[CH]COC(Br)C1 + [H]	398
fluoro	N#CN1CCOC(F)C1	N#CN1[CH]COC(F)C1 + [H]	399
benzyl	N#CN1CCOC(Cc2ccccc2)C1	N#CN1[CH]COC(Cc2ccccc2)C1 + [H]	399
hydroxymethyl	N#CN1CCOC(CO)C1	N#CN1[CH]COC(CO)C1 + [H]	401
carbamoyl	N#CN1CCOC(C(N)=O)C1	N#CN1[CH]COC(C(N)=O)C1 + [H]	401
isopropyl	CC(C)C1CN(C#N)CCO1	CC(C)C1CN(C#N)[CH]CO1 + [H]	401
methyl	CC1CN(C#N)CCO1	CC1CN(C#N)[CH]CO1 + [H]	401
phenyl	N#CN1CCOC(c2ccccc2)C1	N#CN1[CH]COC(c2ccccc2)C1 + [H]	401
dimethylamino	CN(C)C1CN(C#N)CCO1	CN(C)C1CN(C#N)[CH]CO1 + [H]	401
cyclopropyl	N#CN1CCOC(C2CC2)C1	N#CN1[CH]COC(C2CC2)C1 + [H]	401
vinyl	C=CC1CN(C#N)CCO1	C=CC1CN(C#N)[CH]CO1 + [H]	401
H	N#CN1CCOCC1	N#CN1[CH]COCC1 + [H]	401
carboxy	N#CN1CCOC(C(=O)O)C1	N#CN1[CH]COC(C(=O)O)C1 + [H]	401
formyl	N#CN1CCOC(C=O)C1	N#CN1[CH]COC(C=O)C1 + [H]	401
methoxy	COC1CN(C#N)CCO1	COC1CN(C#N)[CH]CO1 + [H]	401
ethynyl	C#CC1CN(C#N)CCO1	C#CC1CN(C#N)[CH]CO1 + [H]	402
trifluoromethyl	N#CN1CCOC(C(F)(F)F)C1	N#CN1[CH]COC(C(F)(F)F)C1 + [H]	403
methylsulfonyl	CS(=O)(=O)C1CN(C#N)CCO1	CS(=O)(=O)C1CN(C#N)[CH]CO1 + [H]	404
nitro	N#CN1CCOC([N+](=O)[O-])C1	N#CN1[CH]COC([N+](=O)[O-])C1 + [H]	404
mercapto	N#CN1CCOC(S)C1	N#CN1[CH]COC(S)C1 + [H]	406

Loss of water:

substituent	molecule	product	reaction enthalpy (kJ/mol)
trimethylsilyl	COC(C)(O)[Si](C)(C)C	C=C(OC)[Si](C)(C)C + O	41
dihydroxyboryl	COC(C)(O)B(O)O	C=C(OC)B(O)O + O	41
silyl	COC(C)(O)[SiH3]	C=C([SiH3])OC + O	42
dimethylphosphino	COC(C)(O)P(C)C	C=C(OC)P(C)C + O	51
propynyl	CC#CC(C)(O)OC	C=C(C#CC)OC + O	53
4-aminophenyl	COC(C)(O)c1ccc(N)cc1	C=C(OC)c1ccc(N)cc1 + O	59
4-methylphenyl	COC(C)(O)c1ccc(C)cc1	C=C(OC)c1ccc(C)cc1 + O	59
phenyl	COC(C)(O)c1ccccc1	C=C(OC)c1ccccc1 + O	60
4-(trifluoromethyl)phenyl	COC(C)(O)c1ccc(C(F)(F)F)cc1	C=C(OC)c1ccc(C(F)(F)F)cc1 + O	60
methyl	COC(C)(C)O	C=C(C)OC + O	62
amino	COC(C)(N)O	C=C(N)OC + O	67
methylthio	COC(C)(O)SC	C=C(OC)SC + O	67
H	COC(C)O	C=COC + O	67
carbamoyl	COC(C)(O)C(N)=O	C=C(OC)C(N)=O + O	68
methoxy	COC(C)(O)OC	C=C(OC)OC + O	83
chloro	COC(C)(O)Cl	C=C(Cl)OC + O	88
methylsulfonyl	COC(C)(O)S(C)(=O)=O	C=C(OC)S(C)(=O)=O + O	88
bromo	COC(C)(O)Br	C=C(Br)OC + O	91
nitro	COC(C)(O)[N+](=O)[O-]	C=C(OC)[N+](=O)[O-] + O	103
fluoro	COC(C)(O)F	C=C(F)OC + O	107